Bond lengths and angles of CC#C/N=C\C=C/Cl, calculated (isolated molecules, atoms numbered as in the SMILES, hydrogens last):

bond: length (Å)
C1-C2: 1.459
C2#C3: 1.210
C3-N4: 1.346
N4=C5: 1.290
C5-C6: 1.450
C6=C7: 1.337
C7-Cl8: 1.720

angle: value (degrees)
C1-C2-C3: 179.7
C2-C3-N4: 174.1
C3-N4-C5: 119.9
N4-C5-C6: 125.3
C5-C6-C7: 125.1
C6-C7-Cl8: 124.2